## Calculated electron affinities of radicals (gas phase, 298.15 K, machine-learned potential, ±2 kJ/mol)

radical,anion,electron affinity (kJ/mol)
O=C1OCC(C2CO2)[C]1c1ccccc1,O=C1OCC(C2CO2)[C-]1c1ccccc1,221.1
O=C1OCC(CF)[C]1Br,O=C1OCC(CF)[C-]1Br,230.7
O=C1OCC(Cc2ccccc2)[C]1S,O=C1OCC(Cc2ccccc2)[C-]1S,188.9
O=C1OCC(Cc2ccccc2)C1[S],O=C1OCC(Cc2ccccc2)C1[S-],280.9
O=C1OCC(F)[C]1C1CCC1,O=C1OCC(F)[C-]1C1CCC1,231.9
O=C1OCC(OC(F)(F)F)[C]1c1ccco1,O=C1OCC(OC(F)(F)F)[C-]1c1ccco1,247.1
O=C1OCC([S])C1C(F)(F)F,O=C1OCC([S-])C1C(F)(F)F,296.8
O=C1OCC(S)[C]1C(F)(F)F,O=C1OCC(S)[C-]1C(F)(F)F,296.3
O=C1OCC([N+](=O)[O-])[C]1CCO,O=C1OCC([N+](=O)[O-])[C-]1CCO,281.1
[O]CCC1C(=O)OCC1[N+](=O)[O-],O=C1OCC([N+](=O)[O-])C1CC[O-],278.4
O=C1OCC(c2ccc(C(F)(F)F)cc2)[C]1[SiH3],O=C1OCC(c2ccc(C(F)(F)F)cc2)[C-]1[SiH3],262.8
O=C1OCC(c2ccccc2)[C]1C(F)(F)F,O=C1OCC(c2ccccc2)[C-]1C(F)(F)F,278.0
O=C1OCC(c2ccccc2)[C]1CF,O=C1OCC(c2ccccc2)[C-]1CF,231.9